Conformers (computed, isolated molecules, atoms numbered as in the SMILES, hydrogens last, ±0.004 eV):

COC(=O)CC=C=CS:

conformer,shape,relative energy (eV)
1,C1-O2-C3-O4 0°; O2-C3-C5-C6 -173°; C3-C5-C6-C7 126°; C7-C8-S9-H17 -2°,0.000
2,C1-O2-C3-O4 -1°; O2-C3-C5-C6 163°; C3-C5-C6-C7 -132°; C7-C8-S9-H17 -2°,0.004
3,C1-O2-C3-O4 4°; O2-C3-C5-C6 74°; C3-C5-C6-C7 4°; C7-C8-S9-H17 6°,0.008
4,C1-O2-C3-O4 1°; O2-C3-C5-C6 65°; C3-C5-C6-C7 117°; C7-C8-S9-H17 4°,0.021

COC=C=CCB(O)O:

conformer,shape,relative energy (eV)
1,C1-O2-C3-C4 0°; C4-C5-C6-B7 92°; C5-C6-B7-O8 158°; C6-B7-O8-H17 178°; C6-B7-O9-H18 2°,0.000
2,C1-O2-C3-C4 0°; C4-C5-C6-B7 119°; C5-C6-B7-O8 42°; C6-B7-O8-H17 179°; C6-B7-O9-H18 2°,0.069
3,C1-O2-C3-C4 0°; C4-C5-C6-B7 119°; C5-C6-B7-O8 51°; C6-B7-O8-H17 -180°; C6-B7-O9-H18 2°,0.072
4,C1-O2-C3-C4 0°; C4-C5-C6-B7 123°; C5-C6-B7-O8 29°; C6-B7-O8-H17 178°; C6-B7-O9-H18 -178°,0.184
5,C1-O2-C3-C4 -1°; C4-C5-C6-B7 109°; C5-C6-B7-O8 175°; C6-B7-O8-H17 178°; C6-B7-O9-H18 -180°,0.188

COC=C=CCC1CC1:

conformer,shape,relative energy (eV)
1,C1-O2-C3-C4 -1°; C4-C5-C6-C7 -118°; C5-C6-C7-C8 -84°,0.000
2,C1-O2-C3-C4 0°; C4-C5-C6-C7 114°; C5-C6-C7-C8 -155°,0.002
3,C1-O2-C3-C4 -1°; C4-C5-C6-C7 119°; C5-C6-C7-C8 153°,0.002
4,C1-O2-C3-C4 0°; C4-C5-C6-C7 -117°; C5-C6-C7-C8 82°,0.013